## Enthalpies of homolysis, calculated (isolated molecules, 298.15 K, ±0.02 eV)

### CC(=O)Oc1ccc(OC(C)=O)nn1

| bond | radicals formed | enthalpy of homolysis (eV) |
| --- | --- | --- |
| C-C | methyl radical, [CH3] + CC(=O)Oc1ccc(O[C]=O)nn1 | 4.063 |
| C-O | acetyl radical, C[C]=O + CC(=O)Oc1ccc([O])nn1 | 3.549 |
| C-O | CC([O])=O + CC(=O)Oc1cc[c]nn1 | 4.294 |
| C-H | [CH2]C(=O)Oc1ccc(OC(C)=O)nn1 + hydrogen atom, [H] | 4.277 |
| C-H | CC(=O)Oc1[c]cc(OC(C)=O)nn1 + hydrogen atom, [H] | 4.906 |

### CC(=O)Oc1ccc(S)nn1

| bond | radicals formed | enthalpy of homolysis (eV) |
| --- | --- | --- |
| C-C | methyl radical, [CH3] + O=[C]Oc1ccc(S)nn1 | 4.060 |
| C-O | acetyl radical, C[C]=O + [O]c1ccc(S)nn1 | 3.411 |
| C-O | CC([O])=O + Sc1cc[c]nn1 | 4.280 |
| C-S | CC(=O)Oc1cc[c]nn1 + sulfanyl radical, [SH] | 3.750 |
| C-H | [CH2]C(=O)Oc1ccc(S)nn1 + hydrogen atom, [H] | 4.274 |
| C-H | CC(=O)Oc1[c]cc(S)nn1 + hydrogen atom, [H] | 4.894 |
| C-H | CC(=O)Oc1c[c]c(S)nn1 + hydrogen atom, [H] | 4.862 |
| S-H | CC(=O)Oc1ccc([S])nn1 + hydrogen atom, [H] | 3.764 |

### CC(=O)Oc1ccc([N+](=O)[O-])nn1

| bond | radicals formed | enthalpy of homolysis (eV) |
| --- | --- | --- |
| C-C | methyl radical, [CH3] + O=[C]Oc1ccc([N+](=O)[O-])nn1 | 4.097 |
| C-O | acetyl radical, C[C]=O + [O]c1ccc([N+](=O)[O-])nn1 | 3.698 |
| C-O | CC([O])=O + O=[N+]([O-])c1cc[c]nn1 | 4.329 |
| C-H | [CH2]C(=O)Oc1ccc([N+](=O)[O-])nn1 + hydrogen atom, [H] | 4.276 |
| C-H | CC(=O)Oc1[c]cc([N+](=O)[O-])nn1 + hydrogen atom, [H] | 4.914 |
| C-H | CC(=O)Oc1c[c]c([N+](=O)[O-])nn1 + hydrogen atom, [H] | 4.961 |
| C-N | CC(=O)Oc1cc[c]nn1 + O=[N+][O-] | 2.821 |

### CC(=O)c1ccc(Br)nn1

| bond | radicals formed | enthalpy of homolysis (eV) |
| --- | --- | --- |
| C-C | methyl radical, [CH3] + O=[C]c1ccc(Br)nn1 | 3.910 |
| C-C | acetyl radical, C[C]=O + Brc1cc[c]nn1 | 4.151 |
| C-Br | CC(=O)c1cc[c]nn1 + bromine atom, [Br] | 3.372 |
| C-H | [CH2]C(=O)c1ccc(Br)nn1 + hydrogen atom, [H] | 4.143 |
| C-H | CC(=O)c1[c]cc(Br)nn1 + hydrogen atom, [H] | 4.944 |
| C-H | CC(=O)c1c[c]c(Br)nn1 + hydrogen atom, [H] | 4.893 |